Bond dissociation enthalpies of C=CCCc1cccc(Cl)c1 (computed, gas phase, 298.15 K, machine-learned potential, ±0.5 kcal/mol)

| bond | radicals formed | bond dissociation enthalpy (kcal/mol) |
| --- | --- | --- |
| C-C | [CH2]C=C + [CH2]c1cccc(Cl)c1 | 63.0 |
| C-H | C=C[CH]Cc1cccc(Cl)c1 + [H] | 85.8 |
| C-H | C=CC[CH]c1cccc(Cl)c1 + [H] | 88.1 |
| C-Cl | C=CCCc1c[c]ccc1 + [Cl] | 97.0 |
| C-C | [CH]=C + [CH2]Cc1cccc(Cl)c1 | 100.8 |
| C-C | [CH2]CC=C + Clc1c[c]ccc1 | 103.4 |
| C-H | C=[C]CCc1cccc(Cl)c1 + [H] | 107.6 |
| C-H | [CH]=CCCc1cccc(Cl)c1 + [H] | 111.2 |
| C-H | C=CCCc1c[c]cc(Cl)c1 + [H] | 112.7 |
| C-H | C=CCCc1[c]ccc(Cl)c1 + [H] | 113.2 |
| C-H | C=CCCc1[c]c(Cl)ccc1 + [H] | 114.3 |
| C-H | C=CCCc1cc[c]c(Cl)c1 + [H] | 114.7 |